**Calculated conformers (isolated molecules, atoms numbered as in the SMILES, hydrogens last, ±0.004 eV)**

O=S(=O)(N/C=N\O)c1nn[nH]n1:

conformer: shape | ΔE (eV)
1: O1-S2-N4-C5 -33°; S2-N4-C5-N6 -164°; C5-N6-O7-H15 180°; O1-S2-C8-N9 162° | 0.000
2: O1-S2-N4-C5 32°; S2-N4-C5-N6 167°; C5-N6-O7-H15 179°; O1-S2-C8-N9 58° | 0.031
3: O1-S2-N4-C5 33°; S2-N4-C5-N6 168°; C5-N6-O7-H15 178°; O1-S2-C8-N9 41° | 0.034
4: O1-S2-N4-C5 -152°; S2-N4-C5-N6 -52°; C5-N6-O7-H15 171°; O1-S2-C8-N9 121° | 0.287

16
O=S(=O)(N/C=N\O)c1nn[nH]n1 conformer 1, 0.000 eV
O 1.2465 1.5925 1.3325
S 0.0030 1.3873 0.6849
O -1.0367 2.3486 0.6553
N -0.6439 0.0182 1.2761
C 0.1417 -1.0570 1.6728
N -0.3072 -2.2350 1.8635
O -1.6837 -2.2678 1.5762
C 0.3642 0.9762 -0.9939
N -0.5368 0.3827 -1.8082
N 0.0590 0.2598 -2.9633
N 1.2642 0.7765 -2.7986
N 1.5178 1.2361 -1.5877
H -1.6032 -0.1758 1.0233
H 1.1857 -0.8650 1.8609
H -1.9120 -3.1829 1.7494
H 1.9412 0.8056 -3.5433

16
O=S(=O)(N/C=N\O)c1nn[nH]n1 conformer 2, 0.031 eV
O 1.6938 -1.4734 -1.1155
S 1.4923 -0.1831 -0.5639
O 2.4925 0.8200 -0.5427
N 0.1861 0.4616 -1.2782
C -0.8893 -0.3065 -1.7040
N -2.0199 0.1772 -2.0399
O -2.0032 1.5759 -1.8760
C 0.9648 -0.4200 1.1059
N 1.6946 -1.0978 2.0192
N 1.0086 -1.0377 3.1287
N -0.0782 -0.3433 2.8440
N -0.1637 0.0711 1.5930
H 0.0284 1.4505 -1.1474
H -0.7379 -1.3708 -1.7834
H -2.8795 1.8303 -2.1707
H -0.7895 -0.1541 3.5308

16
O=S(=O)(N/C=N\O)c1nn[nH]n1 conformer 3, 0.034 eV
O -0.4898 -2.0263 -1.3790
S -0.1593 -0.6500 -1.4358
O -0.0122 0.0709 -2.6470
N -1.2434 0.1591 -0.5382
C -1.8272 -0.3863 0.5969
N -2.5062 0.2855 1.4414
O -2.5329 1.6389 1.0551
C 1.3500 -0.4581 -0.5365
N 2.3797 -1.3283 -0.6205
N 3.3246 -0.8251 0.1282
N 2.8354 0.2999 0.6186
N 1.6036 0.5839 0.2400
H -1.2815 1.1620 -0.6496
H -1.7216 -1.4486 0.7477
H -3.0816 2.0374 1.7329
H 3.3622 0.8850 1.2458

16
O=S(=O)(N/C=N\O)c1nn[nH]n1 conformer 4, 0.287 eV
O 1.1734 -0.0263 -2.3659
S 0.2464 0.3927 -1.3714
O -0.4929 1.5936 -1.4664
N -0.7657 -0.8956 -1.1994
C -2.1060 -0.8328 -0.7975
N -2.5676 -0.2459 0.2330
O -1.5422 0.3421 0.9721
C 1.1336 0.4324 0.1513
N 1.2726 1.5350 0.9171
N 2.0342 1.1722 1.9156
N 2.3114 -0.1038 1.7101
N 1.7826 -0.6212 0.6199
H -0.5338 -1.6068 -1.8758
H -2.8204 -1.3621 -1.4091
H -2.0145 0.8619 1.6261
H 2.8889 -0.6354 2.3405

O=S(=O)(NC[C@@H](O)CCO)c1nnon1:

1: O1-S2-N4-C5 -46°; S2-N4-C5-C6 156°; N4-C5-C6-O7 -52°; C5-C6-O7-H20 31°; C5-C6-C8-C9 -71°; hydrogen bond N4-H···O10 1.82 Å | 0.000
2: O1-S2-N4-C5 -41°; S2-N4-C5-C6 155°; N4-C5-C6-O7 57°; C5-C6-O7-H20 -171°; C5-C6-C8-C9 72° | 0.045
3: O1-S2-N4-C5 43°; S2-N4-C5-C6 -145°; N4-C5-C6-O7 63°; C5-C6-O7-H20 -52°; C5-C6-C8-C9 176° | 0.052
4: O1-S2-N4-C5 40°; S2-N4-C5-C6 -167°; N4-C5-C6-O7 -56°; C5-C6-O7-H20 -72°; C5-C6-C8-C9 174° | 0.104
5: O1-S2-N4-C5 55°; S2-N4-C5-C6 -29°; N4-C5-C6-O7 75°; C5-C6-O7-H20 172°; C5-C6-C8-C9 169°; hydrogen bond O7-H···O10 1.95 Å | 0.109

O=S(=O)(NCC[C@@H](NO)c1ccccc1)c1ccc(Cl)cn1:

1: O1-S2-N4-C5 128°; S2-N4-C5-C6 -81°; N4-C5-C6-C7 -63°; C5-C6-C7-N8 62°; C6-C7-N8-O9 67°; hydrogen bond O9-H···O1 1.99 Å | 0.000
2: O1-S2-N4-C5 50°; S2-N4-C5-C6 -169°; N4-C5-C6-C7 -66°; C5-C6-C7-N8 62°; C6-C7-N8-O9 65° | 0.052
3: O1-S2-N4-C5 -53°; S2-N4-C5-C6 151°; N4-C5-C6-C7 -69°; C5-C6-C7-N8 171°; C6-C7-N8-O9 -168° | 0.077
4: O1-S2-N4-C5 172°; S2-N4-C5-C6 75°; N4-C5-C6-C7 53°; C5-C6-C7-N8 66°; C6-C7-N8-O9 -68° | 0.097
5: O1-S2-N4-C5 173°; S2-N4-C5-C6 85°; N4-C5-C6-C7 65°; C5-C6-C7-N8 76°; C6-C7-N8-O9 -165° | 0.123